# Enthalpies of homolysis of CC(=O)Nc1nccc(Cc2ccccc2)n1, computed (isolated molecules, 298.15 K, ±3 kJ/mol)

{"bond": "C-H", "radicals_formed": "CC(=O)Nc1nccc([CH]c2ccccc2)n1 + [H] (hydrogen atom)", "enthalpy_of_homolysis_kj_per_mol": 345}
{"bond": "C-C", "radicals_formed": "CC(=O)Nc1n[c]ccn1 + [CH2]c1ccccc1 (benzyl radical)", "enthalpy_of_homolysis_kj_per_mol": 368}
{"bond": "C-C", "radicals_formed": "[CH3] (methyl radical) + O=[C]Nc1nccc(Cc2ccccc2)n1", "enthalpy_of_homolysis_kj_per_mol": 368}
{"bond": "C-N", "radicals_formed": "C[C]=O (acetyl radical) + [NH]c1nccc(Cc2ccccc2)n1", "enthalpy_of_homolysis_kj_per_mol": 384}
{"bond": "C-C", "radicals_formed": "[CH2]c1ccnc(NC(C)=O)n1 + [c]1ccccc1 (phenyl radical)", "enthalpy_of_homolysis_kj_per_mol": 389}
{"bond": "C-H", "radicals_formed": "[CH2]C(=O)Nc1nccc(Cc2ccccc2)n1 + [H] (hydrogen atom)", "enthalpy_of_homolysis_kj_per_mol": 409}
{"bond": "N-H", "radicals_formed": "CC(=O)[N]c1nccc(Cc2ccccc2)n1 + [H] (hydrogen atom)", "enthalpy_of_homolysis_kj_per_mol": 446}
{"bond": "C-H", "radicals_formed": "CC(=O)Nc1n[c]cc(Cc2ccccc2)n1 + [H] (hydrogen atom)", "enthalpy_of_homolysis_kj_per_mol": 446}
{"bond": "C-H", "radicals_formed": "CC(=O)Nc1nccc(Cc2[c]cccc2)n1 + [H] (hydrogen atom)", "enthalpy_of_homolysis_kj_per_mol": 471}
{"bond": "C-N", "radicals_formed": "CC([NH])=O + [c]1nccc(Cc2ccccc2)n1", "enthalpy_of_homolysis_kj_per_mol": 471}
{"bond": "C-H", "radicals_formed": "CC(=O)Nc1nccc(Cc2c[c]ccc2)n1 + [H] (hydrogen atom)", "enthalpy_of_homolysis_kj_per_mol": 471}
{"bond": "C-H", "radicals_formed": "CC(=O)Nc1nccc(Cc2cc[c]cc2)n1 + [H] (hydrogen atom)", "enthalpy_of_homolysis_kj_per_mol": 472}
{"bond": "C-H", "radicals_formed": "CC(=O)Nc1nc[c]c(Cc2ccccc2)n1 + [H] (hydrogen atom)", "enthalpy_of_homolysis_kj_per_mol": 483}